## Calculated tautomeric equilibria (isolated molecules, 298.15 K, ±0.6 kcal/mol)

tautomer A              tautomer B              ΔH (A to B) (kcal/mol)  ΔG (A to B) (kcal/mol)
OC(=Cc1cccs1)Oc1ccccc1  O=C(Cc1cccs1)Oc1ccccc1  -19.3                   -19.4
CCOCC(C)c1ccn[nH]1      CCOCC(C)c1cc[nH]n1      2.0                     1.7